**Effects of one substituent, computed (gas phase, 298.15 K, ±0.03 eV)**

Bond dissociation enthalpy

substituent	molecule	product	bond dissociation enthalpy (eV)
ethynyl	C#Cc1ccc2ccc(NC(C)=O)cc2n1	C#Cc1[c]cc2ccc(NC(C)=O)cc2n1 + [H]	4.951
trifluoromethyl	CC(=O)Nc1ccc2ccc(C(F)(F)F)nc2c1	CC(=O)Nc1ccc2c[c]c(C(F)(F)F)nc2c1 + [H]	4.972
carbamoyl	CC(=O)Nc1ccc2ccc(C(N)=O)nc2c1	CC(=O)Nc1ccc2c[c]c(C(N)=O)nc2c1 + [H]	5.022
dimethylamino	CC(=O)Nc1ccc2ccc(N(C)C)nc2c1	CC(=O)Nc1ccc2c[c]c(N(C)C)nc2c1 + [H]	4.799
amino	CC(=O)Nc1ccc2ccc(N)nc2c1	CC(=O)Nc1ccc2c[c]c(N)nc2c1 + [H]	4.896
methoxy	COc1ccc2ccc(NC(C)=O)cc2n1	COc1[c]cc2ccc(NC(C)=O)cc2n1 + [H]	4.977
acetoxy	CC(=O)Nc1ccc2ccc(OC(C)=O)nc2c1	CC(=O)Nc1ccc2c[c]c(OC(C)=O)nc2c1 + [H]	4.961
chloro	CC(=O)Nc1ccc2ccc(Cl)nc2c1	CC(=O)Nc1ccc2c[c]c(Cl)nc2c1 + [H]	4.977

substituent	molecule	product	bond dissociation enthalpy (eV)
hydroxymethyl	CCCNS(=O)(=O)c1cccc(CO)c1	CCCNS(=O)(=O)c1cc[c]c(CO)c1 + [H]	4.896
methoxy	CCCNS(=O)(=O)c1cccc(OC)c1	CCCNS(=O)(=O)c1cc[c]c(OC)c1 + [H]	4.921
fluoro	CCCNS(=O)(=O)c1cccc(F)c1	CCCNS(=O)(=O)c1cc[c]c(F)c1 + [H]	5.014
bromo	CCCNS(=O)(=O)c1cccc(Br)c1	CCCNS(=O)(=O)c1cc[c]c(Br)c1 + [H]	4.961
vinyl	C=Cc1cccc(S(=O)(=O)NCCC)c1	C=Cc1[c]ccc(S(=O)(=O)NCCC)c1 + [H]	4.879
mercapto	CCCNS(=O)(=O)c1cccc(S)c1	CCCNS(=O)(=O)c1cc[c]c(S)c1 + [H]	4.931
chloro	CCCNS(=O)(=O)c1cccc(Cl)c1	CCCNS(=O)(=O)c1cc[c]c(Cl)c1 + [H]	4.980
methylthio	CCCNS(=O)(=O)c1cccc(SC)c1	CCCNS(=O)(=O)c1cc[c]c(SC)c1 + [H]	4.927

Proton affinity

substituent	molecule	product	proton affinity (eV)
nitro	O=[N+]([O-])c1ccc(C(F)(F)F)nn1	O=[N+]([O-])c1ccc(C(F)(F)F)[nH+]n1	8.473
carbamoyl	NC(=O)c1ccc(C(F)(F)F)nn1	NC(=O)c1ccc(C(F)(F)F)[nH+]n1	8.879
formyl	O=Cc1ccc(C(F)(F)F)nn1	O=Cc1ccc(C(F)(F)F)[nH+]n1	8.795
acetoxy	CC(=O)Oc1ccc(C(F)(F)F)nn1	CC(=O)Oc1ccc(C(F)(F)F)[nH+]n1	9.130
carboxy	O=C(O)c1ccc(C(F)(F)F)nn1	O=C(O)c1ccc(C(F)(F)F)[nH+]n1	8.770
bromo	FC(F)(F)c1ccc(Br)nn1	FC(F)(F)c1ccc(Br)n[nH+]1	8.902
H	FC(F)(F)c1cccnn1	FC(F)(F)c1cccn[nH+]1	9.031
methylthio	CSc1ccc(C(F)(F)F)nn1	CSc1ccc(C(F)(F)F)[nH+]n1	9.268